# Bond strengths of c1cc(C2CO2)sc1C1CC1 (calculated, gas phase, 298.15 K, machine-learned potential, ±0.5 kcal/mol)

bond: radicals formed | bond dissociation enthalpy (kcal/mol)
- C-H: c1cc(C2CO2)sc1[C]1CC1 + [H] | 94.3
- C-H: c1cc(C2CC2)sc1[C]1CO1 + [H] | 94.8
- C-H: [CH]1OC1c1ccc(C2CC2)s1 + [H] | 103.6
- C-H: [CH]1CC1c1ccc(C2CO2)s1 + [H] | 108.5
- C-C: [c]1ccc(C2CC2)s1 + [CH]1CO1 | 113.0
- C-H: [c]1cc(C2CO2)sc1C1CC1 + [H] | 115.3
- C-H: [c]1cc(C2CC2)sc1C1CO1 + [H] | 115.8
- C-C: [c]1ccc(C2CO2)s1 + [CH]1CC1 | 116.7